Conformers (calculated, isolated molecules, atoms numbered as in the SMILES, hydrogens last, ±0.1 kcal/mol):

C[S@](=O)/C(=C\C(C)(C)C)C1CC1

conformer,shape,ΔE (kcal/mol)
1,C1-S2-C4-C5 -112°; C4-C5-C6-C7 -68°; S2-C4-C10-C11 -172°,0.00
2,C1-S2-C4-C5 -118°; C4-C5-C6-C7 -63°; S2-C4-C10-C11 143°,1.19
3,C1-S2-C4-C5 -105°; C4-C5-C6-C7 -125°; S2-C4-C10-C11 -101°,1.26
4,C1-S2-C4-C5 -91°; C4-C5-C6-C7 -132°; S2-C4-C10-C11 161°,2.12
5,C1-S2-C4-C5 119°; C4-C5-C6-C7 -179°; S2-C4-C10-C11 -61°,2.76

CN(C)[C@H](N)Cc1ccc(Cl)cc1

conformer,shape,ΔE (kcal/mol)
1,C1-N2-C4-N5 68°; N2-C4-N5-H21 58°; N2-C4-C6-C7 -171°; C4-C6-C7-C8 79°,0.00
2,C1-N2-C4-N5 -67°; N2-C4-N5-H21 72°; N2-C4-C6-C7 -168°; C4-C6-C7-C8 -103°,0.74
3,C1-N2-C4-N5 53°; N2-C4-N5-H21 -66°; N2-C4-C6-C7 -62°; C4-C6-C7-C8 -88°,1.19
4,C1-N2-C4-N5 -51°; N2-C4-N5-H21 66°; N2-C4-C6-C7 68°; C4-C6-C7-C8 -83°,1.41
5,C1-N2-C4-N5 175°; N2-C4-N5-H21 178°; N2-C4-C6-C7 174°; C4-C6-C7-C8 75°,1.41

C=C[C@H](S/C=C/C(=O)OC)C(=C)C

conformer,shape,ΔE (kcal/mol)
1,C1-C2-C3-S4 -116°; C2-C3-S4-C5 -178°; C3-S4-C5-C6 -174°; C5-C6-C7-O8 0°; C6-C7-O9-C10 180°,0.00
2,C1-C2-C3-S4 1°; C2-C3-S4-C5 -71°; C3-S4-C5-C6 178°; C5-C6-C7-O8 2°; C6-C7-O9-C10 180°,0.04
3,C1-C2-C3-S4 -117°; C2-C3-S4-C5 -73°; C3-S4-C5-C6 172°; C5-C6-C7-O8 1°; C6-C7-O9-C10 180°,0.25
4,C1-C2-C3-S4 -117°; C2-C3-S4-C5 59°; C3-S4-C5-C6 173°; C5-C6-C7-O8 1°; C6-C7-O9-C10 180°,0.28

C=C[C@H](S/C=C\C(=O)OC)C(=C)C

conformer,shape,ΔE (kcal/mol)
1,C1-C2-C3-S4 3°; C2-C3-S4-C5 173°; C3-S4-C5-C6 -179°; C5-C6-C7-O8 -1°; C6-C7-O9-C10 180°,0.00
2,C1-C2-C3-S4 -119°; C2-C3-S4-C5 66°; C3-S4-C5-C6 178°; C5-C6-C7-O8 1°; C6-C7-O9-C10 180°,0.03
3,C1-C2-C3-S4 141°; C2-C3-S4-C5 172°; C3-S4-C5-C6 -180°; C5-C6-C7-O8 0°; C6-C7-O9-C10 -180°,0.03
4,C1-C2-C3-S4 113°; C2-C3-S4-C5 -55°; C3-S4-C5-C6 -177°; C5-C6-C7-O8 0°; C6-C7-O9-C10 180°,0.77
5,C1-C2-C3-S4 5°; C2-C3-S4-C5 70°; C3-S4-C5-C6 179°; C5-C6-C7-O8 1°; C6-C7-O9-C10 180°,0.83

O=[N+]([O-])/C=C/CBr

conformer,shape,ΔE (kcal/mol)
1,O1-N2-C4-C5 -178°; C4-C5-C6-Br7 -114°,0.00
2,O1-N2-C4-C5 -180°; C4-C5-C6-Br7 0°,0.38

O=C/C=C/c1ccc(Cl)cc1

conformer,shape,ΔE (kcal/mol)
1,O1-C2-C3-C4 -180°; C3-C4-C5-C6 -180°,0.00
2,O1-C2-C3-C4 0°; C3-C4-C5-C6 -1°,1.90